Enthalpies of isomers (calculated, gas phase, 298.15 K, ±0.011 eV)

C7H13BO4

{"isomer": "C=C[C@@H](CO)OC/C=C\\B(O)O", "delta_h_relative_to_the_lowest_isomer_listed_ev": 0.000}
{"isomer": "C=C[C@@H](CO)OC/C=C/B(O)O", "delta_h_relative_to_the_lowest_isomer_listed_ev": 0.006}

C6H12N2S

{"isomer": "C1C[C@@H]2NCSC[C@@H]2N1", "delta_h_relative_to_the_lowest_isomer_listed_ev": 0.000}
{"isomer": "C1C[C@@H]2NCSC[C@H]2N1", "delta_h_relative_to_the_lowest_isomer_listed_ev": 0.075}

C11H23N3O2Si

{"isomer": "CC[C@@H]1[C@@H](/C=N\\O[Si](C)(C)C)[C@@]2(N)NCO[C@@H]12", "delta_h_relative_to_the_lowest_isomer_listed_ev": 0.000}
{"isomer": "CC[C@@H]1[C@@H](/C=N\\O[Si](C)(C)C)[C@]2(N)NCO[C@H]12", "delta_h_relative_to_the_lowest_isomer_listed_ev": 0.002}
{"isomer": "CC[C@@H]1[C@H](/C=N\\O[Si](C)(C)C)[C@@]2(N)NCO[C@@H]12", "delta_h_relative_to_the_lowest_isomer_listed_ev": 0.069}
{"isomer": "CC[C@@H]1[C@H](/C=N\\O[Si](C)(C)C)[C@]2(N)NCO[C@@H]12", "delta_h_relative_to_the_lowest_isomer_listed_ev": 1.462}

C16H22N2O2

{"isomer": "CCO[C@]1(CCO)CC[C@@H](C#Cc2ccncn2)CC1", "delta_h_relative_to_the_lowest_isomer_listed_ev": 0.000}
{"isomer": "CCO[C@]1(CCO)CC[C@H](C#Cc2ccncn2)CC1", "delta_h_relative_to_the_lowest_isomer_listed_ev": 0.103}

C8H15ClOSi

{"isomer": "C[Si](C)(C)/C=C/C(=O)CCCl", "delta_h_relative_to_the_lowest_isomer_listed_ev": 0.000}
{"isomer": "C[Si](C)(C)/C=C\\C(=O)CCCl", "delta_h_relative_to_the_lowest_isomer_listed_ev": 0.048}

C13H18F3N3O

{"isomer": "C[C@@H]1CC[C@@H](N(C)c2cccnn2)[C@@H](OC(F)(F)F)C1", "delta_h_relative_to_the_lowest_isomer_listed_ev": 0.000}
{"isomer": "C[C@@H]1CC[C@@H](N(C)c2cccnn2)[C@H](OC(F)(F)F)C1", "delta_h_relative_to_the_lowest_isomer_listed_ev": 0.038}
{"isomer": "C[C@@H]1CC[C@H](N(C)c2cccnn2)[C@H](OC(F)(F)F)C1", "delta_h_relative_to_the_lowest_isomer_listed_ev": 0.312}